## Bond lengths and angles (computed, gas phase, atoms numbered as in the SMILES, hydrogens last)

### C=C/C=C(\OC(C)=O)C(C)=O

bond,length (Å)
C1=C2,1.339
C2-C3,1.448
C3=C4,1.341
C4-O5,1.380
O5-C6,1.371
C6-C7,1.494
C6=O8,1.197
C4-C9,1.488
C9-C10,1.506
C9=O11,1.213

angle,value (degrees)
C1-C2-C3,122.5
C2-C3-C4,124.5
C3-C4-O5,120.2
C3-C4-C9,124.9
O5-C4-C9,114.7
C4-O5-C6,114.9
O5-C6-C7,110.4
O5-C6-O8,122.6
C7-C6-O8,126.9
C4-C9-C10,118.4
C4-C9-O11,119.5
C10-C9-O11,122.0

### C=C/C=C(/OC(F)(F)F)C(=O)COC

bond,length (Å)
C1=C2,1.341
C2-C3,1.450
C3=C4,1.345
C4-O5,1.398
O5-C6,1.347
C6-F7,1.319
C6-F8,1.331
C6-F9,1.333
C4-C10,1.492
C10=O11,1.210
C10-C12,1.526
C12-O13,1.391
O13-C14,1.415

angle,value (degrees)
C1-C2-C3,120.5
C2-C3-C4,126.3
C3-C4-O5,124.1
C3-C4-C10,127.1
O5-C4-C10,108.8
C4-O5-C6,121.6
O5-C6-F7,107.2
O5-C6-F8,112.6
O5-C6-F9,112.6
F7-C6-F8,108.5
F7-C6-F9,108.2
F8-C6-F9,107.5
C4-C10-O11,121.9
C4-C10-C12,116.4

### C=C/C=C(\OC(F)(F)F)C(=O)COC

bond,length (Å)
C1=C2,1.340
C2-C3,1.447
C3=C4,1.343
C4-O5,1.394
O5-C6,1.349
C6-F7,1.317
C6-F8,1.338
C6-F9,1.331
C4-C10,1.484
C10=O11,1.212
C10-C12,1.528
C12-O13,1.405
O13-C14,1.417

angle,value (degrees)
C1-C2-C3,121.6
C2-C3-C4,125.2
C3-C4-O5,120.2
C3-C4-C10,124.8
O5-C4-C10,114.5
C4-O5-C6,116.0
O5-C6-F7,108.0
O5-C6-F8,111.8
O5-C6-F9,113.0
F7-C6-F8,108.2
F7-C6-F9,109.1
F8-C6-F9,106.6
C4-C10-O11,120.8
C4-C10-C12,118.9